Electron affinities of radicals, computed (isolated molecules, 298.15 K, machine-learned potential, ±1.9 kJ/mol)

| radical | anion | electron affinity (kJ/mol) |
| --- | --- | --- |
| C=NC(=O)[CH]CCO | C=NC(=O)[CH-]CCO | 241 |
| C=NC(=O)CCC[O] | C=NC(=O)CCC[O-] | 234 |